Calculated conformers (gas phase, atoms numbered as in the SMILES, hydrogens last, ±0.004 eV)

**CC(=O)NC/C=C/C(=O)CC#N**

conformer: shape | relative energy (eV)
- 1: C1-C2-N4-C5 175°; C2-N4-C5-C6 -78°; N4-C5-C6-C7 -127°; C6-C7-C8-O9 172°; C7-C8-C10-C11 -60° | 0.000
- 2: C1-C2-N4-C5 172°; C2-N4-C5-C6 -76°; N4-C5-C6-C7 -127°; C6-C7-C8-O9 171°; C7-C8-C10-C11 -59° | 0.004
- 3: C1-C2-N4-C5 178°; C2-N4-C5-C6 -89°; N4-C5-C6-C7 2°; C6-C7-C8-O9 -177°; C7-C8-C10-C11 62° | 0.006
- 4: C1-C2-N4-C5 172°; C2-N4-C5-C6 -79°; N4-C5-C6-C7 104°; C6-C7-C8-O9 -173°; C7-C8-C10-C11 57° | 0.049
- 5: C1-C2-N4-C5 179°; C2-N4-C5-C6 -76°; N4-C5-C6-C7 -124°; C6-C7-C8-O9 180°; C7-C8-C10-C11 -178° | 0.053

**CC(=O)NC/C=C\C(=O)CC#N**

- 1: C1-C2-N4-C5 -176°; C2-N4-C5-C6 73°; N4-C5-C6-C7 -107°; C6-C7-C8-O9 -48°; C7-C8-C10-C11 39° | 0.000
- 2: C1-C2-N4-C5 -176°; C2-N4-C5-C6 72°; N4-C5-C6-C7 75°; C6-C7-C8-O9 -13°; C7-C8-C10-C11 -40° | 0.008
- 3: C1-C2-N4-C5 176°; C2-N4-C5-C6 -73°; N4-C5-C6-C7 -75°; C6-C7-C8-O9 13°; C7-C8-C10-C11 41° | 0.008
- 4: C1-C2-N4-C5 -175°; C2-N4-C5-C6 72°; N4-C5-C6-C7 73°; C6-C7-C8-O9 -12°; C7-C8-C10-C11 46° | 0.010
- 5: C1-C2-N4-C5 176°; C2-N4-C5-C6 -77°; N4-C5-C6-C7 -76°; C6-C7-C8-O9 15°; C7-C8-C10-C11 -8°; hydrogen bond N4-H···O9 2.30 Å | 0.019

**CC(=O)NC/C=C/C(=O)CC(C)(C)C**

- 1: C1-C2-N4-C5 -174°; C2-N4-C5-C6 76°; N4-C5-C6-C7 125°; C6-C7-C8-O9 178°; C7-C8-C10-C11 -100° | 0.000
- 2: C1-C2-N4-C5 176°; C2-N4-C5-C6 -79°; N4-C5-C6-C7 -120°; C6-C7-C8-O9 -177°; C7-C8-C10-C11 -178° | 0.007
- 3: C1-C2-N4-C5 -179°; C2-N4-C5-C6 82°; N4-C5-C6-C7 122°; C6-C7-C8-O9 179°; C7-C8-C10-C11 -177° | 0.007
- 4: C1-C2-N4-C5 175°; C2-N4-C5-C6 -78°; N4-C5-C6-C7 107°; C6-C7-C8-O9 -6°; C7-C8-C10-C11 -86° | 0.016
- 5: C1-C2-N4-C5 -174°; C2-N4-C5-C6 94°; N4-C5-C6-C7 -2°; C6-C7-C8-O9 -178°; C7-C8-C10-C11 -102° | 0.021

**CC(=O)NC/C=C/C(=O)CC(C)C**

- 1: C1-C2-N4-C5 178°; C2-N4-C5-C6 -85°; N4-C5-C6-C7 -122°; C6-C7-C8-O9 180°; C7-C8-C10-C11 -172° | 0.000
- 2: C1-C2-N4-C5 175°; C2-N4-C5-C6 -97°; N4-C5-C6-C7 4°; C6-C7-C8-O9 177°; C7-C8-C10-C11 -173° | 0.009
- 3: C1-C2-N4-C5 177°; C2-N4-C5-C6 -78°; N4-C5-C6-C7 -124°; C6-C7-C8-O9 -176°; C7-C8-C10-C11 77° | 0.011
- 4: C1-C2-N4-C5 -179°; C2-N4-C5-C6 81°; N4-C5-C6-C7 122°; C6-C7-C8-O9 -177°; C7-C8-C10-C11 77° | 0.015
- 5: C1-C2-N4-C5 174°; C2-N4-C5-C6 -80°; N4-C5-C6-C7 106°; C6-C7-C8-O9 -4°; C7-C8-C10-C11 -171° | 0.032

**CC(=O)NC/C=C\C(=O)CC(C)C**

- 1: C1-C2-N4-C5 175°; C2-N4-C5-C6 -79°; N4-C5-C6-C7 -76°; C6-C7-C8-O9 18°; C7-C8-C10-C11 170°; hydrogen bond N4-H···O9 2.26 Å | 0.000
- 2: C1-C2-N4-C5 172°; C2-N4-C5-C6 -74°; N4-C5-C6-C7 -74°; C6-C7-C8-O9 16°; C7-C8-C10-C11 170°; hydrogen bond N4-H···O9 2.26 Å | 0.002
- 3: C1-C2-N4-C5 173°; C2-N4-C5-C6 -74°; N4-C5-C6-C7 -73°; C6-C7-C8-O9 13°; C7-C8-C10-C11 -173°; hydrogen bond N4-H···O9 2.25 Å | 0.004
- 4: C1-C2-N4-C5 -176°; C2-N4-C5-C6 76°; N4-C5-C6-C7 71°; C6-C7-C8-O9 -11°; C7-C8-C10-C11 74°; hydrogen bond N4-H···O9 2.22 Å | 0.019
- 5: C1-C2-N4-C5 172°; C2-N4-C5-C6 -68°; N4-C5-C6-C7 -62°; C6-C7-C8-O9 -5°; C7-C8-C10-C11 -70°; hydrogen bond N4-H···O9 2.21 Å | 0.021

**CC(=O)NC/C=C/C(=O)CC(N)=O**

- 1: C1-C2-N4-C5 180°; C2-N4-C5-C6 -89°; N4-C5-C6-C7 6°; C6-C7-C8-O9 1°; C7-C8-C10-C11 -161°; hydrogen bond N12-H···O9 1.96 Å | 0.000
- 2: C1-C2-N4-C5 -176°; C2-N4-C5-C6 89°; N4-C5-C6-C7 -2°; C6-C7-C8-O9 179°; C7-C8-C10-C11 -170°; hydrogen bond N12-H···O9 1.93 Å | 0.007
- 3: C1-C2-N4-C5 176°; C2-N4-C5-C6 -78°; N4-C5-C6-C7 -126°; C6-C7-C8-O9 176°; C7-C8-C10-C11 -161°; hydrogen bond N12-H···O9 1.95 Å | 0.007
- 4: C1-C2-N4-C5 -178°; C2-N4-C5-C6 88°; N4-C5-C6-C7 -4°; C6-C7-C8-O9 -3°; C7-C8-C10-C11 -169°; hydrogen bond N12-H···O9 1.94 Å | 0.009
- 5: C1-C2-N4-C5 -177°; C2-N4-C5-C6 95°; N4-C5-C6-C7 126°; C6-C7-C8-O9 4°; C7-C8-C10-C11 160°; hydrogen bond N12-H···O9 1.95 Å | 0.034